**Acidities (calculated, gas phase, 298.15 K, ±2 kJ/mol)**

**COC(CN)(CBr)OC**

{"ion_formed": "COC(C[NH-])(CBr)OC", "atom": "N", "deprotonation_enthalpy_kj_per_mol": 1614}

**CC(C)(C)CC(=N)O**

{"ion_formed": "CC(C)(C)CC(=N)[O-]", "atom": "O", "deprotonation_enthalpy_kj_per_mol": 1456}

**NCC(CS)c1ccc(Cl)cc1**

{"ion_formed": "NCC(C[S-])c1ccc(Cl)cc1", "atom": "S", "deprotonation_enthalpy_kj_per_mol": 1437}
{"ion_formed": "[NH-]CC(CS)c1ccc(Cl)cc1", "atom": "N", "deprotonation_enthalpy_kj_per_mol": 1595}

**COS(=O)(=O)c1cccc(C(N)=O)c1**

{"ion_formed": "COS(=O)(=O)c1cccc(C([NH-])=O)c1", "atom": "N", "deprotonation_enthalpy_kj_per_mol": 1438}

**Cn1nc(CC(O)C(F)F)nc1C(F)F**

{"ion_formed": "Cn1nc(CC([O-])C(F)F)nc1C(F)F", "atom": "O", "deprotonation_enthalpy_kj_per_mol": 1517}

**NC(=O)CNS(=O)(=O)c1cccc(C(F)(F)F)c1**

{"ion_formed": "NC(=O)C[N-]S(=O)(=O)c1cccc(C(F)(F)F)c1", "atom": "N", "deprotonation_enthalpy_kj_per_mol": 1372}
{"ion_formed": "[NH-]C(=O)CNS(=O)(=O)c1cccc(C(F)(F)F)c1", "atom": "N", "deprotonation_enthalpy_kj_per_mol": 1414}
{"ion_formed": "NC(=O)[CH-]NS(=O)(=O)c1cccc(C(F)(F)F)c1", "atom": "C", "deprotonation_enthalpy_kj_per_mol": 1463}

**NCc1cccc(S(=O)(=O)NCC(F)(F)F)c1**

{"ion_formed": "NCc1cccc(S(=O)(=O)[N-]CC(F)(F)F)c1", "atom": "N", "deprotonation_enthalpy_kj_per_mol": 1389}
{"ion_formed": "[NH-]Cc1cccc(S(=O)(=O)NCC(F)(F)F)c1", "atom": "N", "deprotonation_enthalpy_kj_per_mol": 1572}

**N#Cc1ccc(C(N)=O)nn1**

{"ion_formed": "N#Cc1ccc(C([NH-])=O)nn1", "atom": "N", "deprotonation_enthalpy_kj_per_mol": 1454}

**CC(C)c1nccc(N)n1**

{"ion_formed": "CC(C)c1nccc([NH-])n1", "atom": "N", "deprotonation_enthalpy_kj_per_mol": 1475}

**C#CC1CC(S)OC1=O**

{"ion_formed": "C#CC1CC([S-])OC1=O", "atom": "S", "deprotonation_enthalpy_kj_per_mol": 1393}
{"ion_formed": "C#C[C-]1CC(S)OC1=O", "atom": "C", "deprotonation_enthalpy_kj_per_mol": 1441}
{"ion_formed": "[C-]#CC1CC(S)OC1=O", "atom": "C", "deprotonation_enthalpy_kj_per_mol": 1517}

**CC(=O)Nc1cc(-c2ccc(F)cc2)no1**

{"ion_formed": "CC(=O)[N-]c1cc(-c2ccc(F)cc2)no1", "atom": "N", "deprotonation_enthalpy_kj_per_mol": 1391}
{"ion_formed": "[CH2-]C(=O)Nc1cc(-c2ccc(F)cc2)no1", "atom": "C", "deprotonation_enthalpy_kj_per_mol": 1490}